## Isomers, calculated (isolated molecules, 298.15 K)

### C10H22N2 (±0.2 kcal/mol)

isomer: enthalpy above the lowest of these (kcal/mol)
- CC(C)(C)[C@H]1CNC[C@@H](CN)C1: 0.0
- CC(C)(C)[C@H]1CNC[C@H](CN)C1: 1.8

### C8H10O3 (±0.5 kcal/mol)

- C#CCC[C@H](CC=O)C(=O)O: 0.0
- C#CCCOC(=O)OCC=C: 18.9
- C#CCOC(=O)OCC1CC1: 27.6
- OOCCOc1ccccc1: 41.7

### C10H18O2Si (±0.2 kcal/mol)

- CC(=O)O/C(=C\[Si](C)(C)C)C1CC1: 0.0
- CC(=O)O/C(=C/[Si](C)(C)C)C1CC1: 1.2

### C14H13N3O2S2 (±0.3 kcal/mol)

- C[C@H]1S[C@H](C#N)C[C@@H]1Cc1ccc2scnc2c1[N+](=O)[O-]: 0.0
- C[C@H]1S[C@@H](C#N)C[C@@H]1Cc1ccc2scnc2c1[N+](=O)[O-]: 0.2
- C[C@H]1S[C@@H](C#N)C[C@H]1Cc1ccc2scnc2c1[N+](=O)[O-]: 0.5
- C[C@H]1S[C@H](C#N)C[C@H]1Cc1ccc2scnc2c1[N+](=O)[O-]: 1.3